Heats of reaction (computed, gas phase, 298.15 K, ±0.5 to 1.1 kcal/mol):

{"reaction": "COCN(C)C(=O)Cc1ccc(OC)cc1Cl + Cl = COCN(C)C(=O)Cc1ccc(OC)cc1 + ClCl", "type": "reverse of the chlorination of the aromatic ring", "heat_of_reaction_kcal_per_mol": 28.9, "delta_g_kcal_per_mol": 29.0}
{"reaction": "COCN(C)C(=O)Cc1ccc(OC)cc1[N+](=O)[O-] + O = COCN(C)C(=O)Cc1ccc(OC)cc1 + O[N+](=O)[O-]", "type": "reverse of the nitration of the aromatic ring with nitric acid", "heat_of_reaction_kcal_per_mol": 28.8, "delta_g_kcal_per_mol": 27.3}
{"reaction": "COC(=O)OC(c1cc2c(nn1)CN2)c1ncccc1Cl + Cl = COC(=O)OC(c1ccccn1)c1cc2c(nn1)CN2 + ClCl", "type": "reverse of the chlorination of the aromatic ring", "heat_of_reaction_kcal_per_mol": 27.0, "delta_g_kcal_per_mol": 26.0}
{"reaction": "COC(=O)OCc1ccccn1 + Cc1cc2c(nn1)CN2 = COC(=O)OC(c1ccccn1)c1cc2c(nn1)CN2 + C", "type": "reverse of the exchange of groups with methane", "heat_of_reaction_kcal_per_mol": -4.5, "delta_g_kcal_per_mol": -0.9}
{"reaction": "CC(=O)C1CCCC(C)C1 + CN = CC(=O)C1CCCC(CN)C1 + C", "type": "reverse of the exchange of groups with methane", "heat_of_reaction_kcal_per_mol": -4.4, "delta_g_kcal_per_mol": -2.6}
{"reaction": "CC(=O)C1CCCC(Cl)(CN)C1 + Cl = CC(=O)C1CCCC(CN)C1 + ClCl", "type": "reverse of the chlorination of a saturated carbon", "heat_of_reaction_kcal_per_mol": 35.1, "delta_g_kcal_per_mol": 33.8}
{"reaction": "CNC(=O)CCCO[N+](=O)[O-] + O = O=C(O)CCCO[N+](=O)[O-] + CN", "type": "reverse of the condensation of the acid with methylamine", "heat_of_reaction_kcal_per_mol": 6.9, "delta_g_kcal_per_mol": 6.5}
{"reaction": "COC(=O)CCCO[N+](=O)[O-] + O = O=C(O)CCCO[N+](=O)[O-] + CO", "type": "reverse of the esterification with methanol", "heat_of_reaction_kcal_per_mol": 5.0, "delta_g_kcal_per_mol": 3.7}
{"reaction": "CCN1CC=CCC1 + Cl = CCN1CCC(Cl)CC1", "type": "reverse of the loss of hydrogen chloride", "heat_of_reaction_kcal_per_mol": -17.0, "delta_g_kcal_per_mol": -6.1}
{"reaction": "CCN1CCC(O)CC1 + Cl = CCN1CCC(Cl)CC1 + O", "type": "reverse of the exchange of chlorine for hydroxyl", "heat_of_reaction_kcal_per_mol": -5.9, "delta_g_kcal_per_mol": -6.4}
{"reaction": "CC(=O)NCS(=O)(=O)NCO + CC(=O)O = CC(=O)NCS(=O)(=O)NCOC(C)=O + O", "type": "reverse of the hydrolysis of the C(=O)-O bond", "heat_of_reaction_kcal_per_mol": -3.5, "delta_g_kcal_per_mol": -1.2}
{"reaction": "CC(=O)NC(Cl)S(=O)(=O)NCOC(C)=O + Cl = CC(=O)NCS(=O)(=O)NCOC(C)=O + ClCl", "type": "reverse of the chlorination of a saturated carbon", "heat_of_reaction_kcal_per_mol": 26.0, "delta_g_kcal_per_mol": 25.9}
{"reaction": "CCCC(=O)NCC1CC1 = C=CCC(=O)NCC1CC1 + [H][H]", "type": "reverse of the hydrogenation of the C=C bond", "heat_of_reaction_kcal_per_mol": 31.4, "delta_g_kcal_per_mol": 22.4}
{"reaction": "O=C(CCCO)NCC1CC1 = C=CCC(=O)NCC1CC1 + O", "type": "reverse of the addition of water to the C=C bond", "heat_of_reaction_kcal_per_mol": 11.4, "delta_g_kcal_per_mol": -0.7}
{"reaction": "OCCC1CCC1 + O = OOCCC1CCC1 + [H][H]", "type": "reverse of the reduction of the hydroperoxide with hydrogen", "heat_of_reaction_kcal_per_mol": 75.4, "delta_g_kcal_per_mol": 77.4}
{"reaction": "CC1CCC1 + CCOO = OOCCC1CCC1 + C", "type": "reverse of the exchange of groups with methane", "heat_of_reaction_kcal_per_mol": -2.5, "delta_g_kcal_per_mol": -0.6}
{"reaction": "CC(C)(CCl)CC(=O)OCCN + Cl = CC(C)(C)CC(=O)OCCN + ClCl", "type": "reverse of the chlorination of a saturated carbon", "heat_of_reaction_kcal_per_mol": 29.3, "delta_g_kcal_per_mol": 28.7}
{"reaction": "CC(=O)OCCN + CC(C)(C)C = CC(C)(C)CC(=O)OCCN + C", "type": "reverse of the exchange of groups with methane", "heat_of_reaction_kcal_per_mol": -1.7, "delta_g_kcal_per_mol": 0.3}
{"reaction": "CC=O + CCC(=O)N(C)C = CCC(=O)N(C)CC=O + C", "type": "reverse of the exchange of groups with methane", "heat_of_reaction_kcal_per_mol": -3.7, "delta_g_kcal_per_mol": -0.6}
{"reaction": "CCC(=O)O + CNCC=O = CCC(=O)N(C)CC=O + O", "type": "reverse of the hydrolysis of the C(=O)-N bond", "heat_of_reaction_kcal_per_mol": -5.3, "delta_g_kcal_per_mol": -3.5}
{"reaction": "N#CC1CCCCC1CCCl = C=CC1CCCCC1C#N + Cl", "type": "reverse of the addition of hydrogen chloride to the C=C bond", "heat_of_reaction_kcal_per_mol": 14.6, "delta_g_kcal_per_mol": 3.7}
{"reaction": "C=CC1CCC(Cl)CC1C#N + Cl = C=CC1CCCCC1C#N + ClCl", "type": "reverse of the chlorination of a saturated carbon", "heat_of_reaction_kcal_per_mol": 31.1, "delta_g_kcal_per_mol": 30.6}
{"reaction": "CS(=O)(=O)O + CS(=O)CO = CS(=O)COS(C)(=O)=O + O", "type": "reverse of the hydrolysis of the sulfonate or sulfate", "heat_of_reaction_kcal_per_mol": -0.3, "delta_g_kcal_per_mol": 1.4}
{"reaction": "CS(=O)COS(=O)(=O)CCl + Cl = CS(=O)COS(C)(=O)=O + ClCl", "type": "reverse of the chlorination of a saturated carbon", "heat_of_reaction_kcal_per_mol": 20.8, "delta_g_kcal_per_mol": 20.3}